**Bonds broken and formed, computed (gas phase, 298.15 K, bond dissociation enthalpies in kcal/mol, ±0.5 kcal/mol)**

SC1CCCCOC1 + CCl (chloromethane) → CSC1CCCCOC1 + Cl (hydrogen chloride)
Broken: S-H in SC1CCCCOC1 87.8, C-Cl in CCl (chloromethane) 83.6
Formed: S-C in CSC1CCCCOC1 74.1, H-Cl in Cl (hydrogen chloride) 103.0
ΔH = 171.4 - 177.1 = -5.7 kcal/mol